**Conformers, calculated (isolated molecules, atoms numbered as in the SMILES, hydrogens last, machine-learned potential, ±0.004 eV)**

CC(=O)Nc1nccc2cccc(NC(=O)[C@@H]3C[C@@H](F)SCS3)c12

conformer  shape                                                                                                                                          relative energy (eV)
1          C1-C2-N4-C5 -156°; C2-N4-C5-N6 111°; C12-C13-N14-C15 -9°; C13-N14-C15-O16 3°; N14-C15-C17-C18 89°; C15 on C17 equatorial; F20 on C19 axial     0.000
2          C1-C2-N4-C5 15°; C2-N4-C5-N6 -53°; C12-C13-N14-C15 114°; C13-N14-C15-O16 12°; N14-C15-C17-C18 152°                                             0.005
3          C1-C2-N4-C5 -9°; C2-N4-C5-N6 -107°; C12-C13-N14-C15 24°; C13-N14-C15-O16 -9°; N14-C15-C17-C18 171°; C15 on C17 equatorial; F20 on C19 axial    0.024
4          C1-C2-N4-C5 -148°; C2-N4-C5-N6 110°; C12-C13-N14-C15 3°; C13-N14-C15-O16 -2°; N14-C15-C17-C18 165°; C15 on C17 axial; F20 on C19 equatorial    0.044
5          C1-C2-N4-C5 -159°; C2-N4-C5-N6 121°; C12-C13-N14-C15 117°; C13-N14-C15-O16 -9°; N14-C15-C17-C18 178°; C15 on C17 equatorial; F20 on C19 axial  0.074

CC(=O)Nc1nccc2cccc(NC(=O)[C@@H]3C[C@H](F)SCS3)c12

conformer  shape                                                                                                                                         relative energy (eV)
1          C1-C2-N4-C5 24°; C2-N4-C5-N6 99°; C12-C13-N14-C15 17°; C13-N14-C15-O16 -5°; N14-C15-C17-C18 143°; C15 on C17 axial; F20 on C19 axial          0.000
2          C1-C2-N4-C5 31°; C2-N4-C5-N6 25°; C12-C13-N14-C15 10°; C13-N14-C15-O16 2°; N14-C15-C17-C18 86°; C15 on C17 equatorial; F20 on C19 equatorial  0.208
3          C1-C2-N4-C5 156°; C2-N4-C5-N6 -122°; C12-C13-N14-C15 -114°; C13-N14-C15-O16 -7°; N14-C15-C17-C18 95°                                          0.211
4          C1-C2-N4-C5 155°; C2-N4-C5-N6 -115°; C12-C13-N14-C15 13°; C13-N14-C15-O16 2°; N14-C15-C17-C18 124°                                            0.215
5          C1-C2-N4-C5 153°; C2-N4-C5-N6 -106°; C12-C13-N14-C15 -9°; C13-N14-C15-O16 2°; N14-C15-C17-C18 64°                                             0.265

C=C(/C=C\C(C)=O)CCl

conformer  shape                                                   relative energy (eV)
1          C1-C2-C3-C4 171°; C3-C4-C5-C6 139°; C1-C2-C8-Cl9 118°   0.000
2          C1-C2-C3-C4 110°; C3-C4-C5-C6 -173°; C1-C2-C8-Cl9 113°  0.082
3          C1-C2-C3-C4 47°; C3-C4-C5-C6 38°; C1-C2-C8-Cl9 -119°    0.084
4          C1-C2-C3-C4 52°; C3-C4-C5-C6 31°; C1-C2-C8-Cl9 114°     0.121